Computed conformers (gas phase, atoms numbered as in the SMILES, hydrogens last, ±0.4 kJ/mol)

CS(=O)(=O)[C@@H]1C[C@H]2COC[C@H]2O1

conformer,shape,ΔE (kJ/mol)
1,C1-S2-C5-C6 173°,0.00
2,C1-S2-C5-C6 176°,9.09
3,C1-S2-C5-C6 170°,11.05

CS(=O)(=O)[C@@H]1C[C@@H]2Cc3c(Cl)n[nH]c3[C@]2(Br)N1

conformer,shape,ΔE (kJ/mol)
1,C1-S2-C5-C6 57°,0.00
2,C1-S2-C5-C6 -174°,6.96
3,C1-S2-C5-C6 168°,10.20
4,C1-S2-C5-C6 -50°,21.70

CS(=O)(=O)[C@@H]1C[C@H]2Cc3c(Cl)n[nH]c3[C@@]2(Br)N1

conformer,shape,ΔE (kJ/mol)
1,C1-S2-C5-C6 47°,0.00
2,C1-S2-C5-C6 -83°,0.32
3,C1-S2-C5-C6 60°,2.03
4,C1-S2-C5-C6 161°,3.18
5,C1-S2-C5-C6 -175°,4.20

CS(=O)(=O)[C@@H]1C[C@H]2Cc3c(Cl)n[nH]c3[C@]2(Br)N1

conformer,shape,ΔE (kJ/mol)
1,C1-S2-C5-C6 61°,0.00
2,C1-S2-C5-C6 169°,1.26
3,C1-S2-C5-C6 -74°,4.27
4,C1-S2-C5-C6 -171°; hydrogen bond N17-H···O3 2.29 Å,19.07

CS(=O)(=O)[C@@H]1C[C@@H]2NCC[C@H]2S1

conformer,shape,ΔE (kJ/mol)
1,C1-S2-C5-C6 178°,0.00
2,C1-S2-C5-C6 67°,5.85
3,C1-S2-C5-C6 -63°,8.34

CS(=O)(=O)[C@@H]1C[C@H]2NCC[C@H]2S1

conformer,shape,ΔE (kJ/mol)
1,C1-S2-C5-C6 176°,0.00
2,C1-S2-C5-C6 175°,1.05
3,C1-S2-C5-C6 60°,5.98
4,C1-S2-C5-C6 171°,6.12
5,C1-S2-C5-C6 61°,7.77